## Calculated bonds broken and formed (isolated molecules, 298.15 K, bond dissociation enthalpies in kcal/mol, ±0.5 kcal/mol)

CC#CC(O)C(=O)CO + [H][H] -> CC#CC(O)C(C)=O + O: ΔH -22.6 kcal/mol
  broken: C-O in CC#CC(O)C(=O)CO 88.3, H-H in [H][H] 104.1
  formed: C-H in CC#CC(O)C(C)=O 96.4, O-H in O 118.6

C=Cc1cccc(C(N)=O)c1 + S -> C=Cc1cccc(S)c1 + NC=O: ΔH 10.0 kcal/mol
  broken: C-C in C=Cc1cccc(C(N)=O)c1 100.5, S-H in S 90.9
  formed: C-S in C=Cc1cccc(S)c1 87.6, C-H in NC=O 93.8

CS(=O)NC(N)=O + N -> CS(=O)NC(=O)NN + [H][H]: ΔH 39.8 kcal/mol
  broken: N-H in CS(=O)NC(N)=O 111.2, N-H in N 107.2
  formed: N-N in CS(=O)NC(=O)NN 74.5, H-H in [H][H] 104.1

CSc1cc(N(C)C)ccn1 + CCl -> C + CN(C)c1ccnc(SCCl)c1: ΔH -2.6 kcal/mol
  broken: H-C in CSc1cc(N(C)C)ccn1 94.4, C-Cl in CCl 83.6
  formed: H-C in C 104.7, C-Cl in CN(C)c1ccnc(SCCl)c1 75.9

C=CC(Cl)C=O + ClCl -> Cl + O=CC(Cl)C=CCl: ΔH -28.5 kcal/mol
  broken: H-C in C=CC(Cl)C=O 112.0, Cl-Cl in ClCl 57.8
  formed: H-Cl in Cl 103.0, C-Cl in O=CC(Cl)C=CCl 95.3

NC(C=O)C(=O)OCBr + CCl -> CC=O + NC(Cl)C(=O)OCBr: ΔH -4.9 kcal/mol
  broken: C-C in NC(C=O)C(=O)OCBr 60.6, C-Cl in CCl 83.6
  formed: C-C in CC=O 84.4, C-Cl in NC(Cl)C(=O)OCBr 64.7